**Conformers of NCC[C@@H](Cl)C1CCC1 (computed, gas phase, atoms numbered as in the SMILES, hydrogens last, from a machine-learned potential, ±0.1 kcal/mol)**

conformer,shape,ΔE (kcal/mol)
1,H10-N1-C2-C3 75°; N1-C2-C3-C4 63°; C2-C3-C4-Cl5 68°; C3-C4-C6-C7 69°,0.00
2,H10-N1-C2-C3 -81°; N1-C2-C3-C4 53°; C2-C3-C4-Cl5 57°; C3-C4-C6-C7 -65°,0.63
3,H10-N1-C2-C3 -67°; N1-C2-C3-C4 58°; C2-C3-C4-Cl5 60°; C3-C4-C6-C7 69°,0.73
4,H10-N1-C2-C3 62°; N1-C2-C3-C4 178°; C2-C3-C4-Cl5 64°; C3-C4-C6-C7 173°,1.02
5,H10-N1-C2-C3 177°; N1-C2-C3-C4 176°; C2-C3-C4-Cl5 -68°; C3-C4-C6-C7 64°,1.42